Effects of one substituent (computed, gas phase, 298.15 K, from a machine-learned potential, ±0.5 kcal/mol):

**Bond dissociation enthalpy**

{"substituent": "methylthio", "molecule": "CSc1ccccc1", "product": "CSc1c[c]ccc1 + [H]", "bond_dissociation_enthalpy_kcal_per_mol": 111.5}
{"substituent": "dimethylamino", "molecule": "CN(C)c1ccccc1", "product": "CN(C)c1c[c]ccc1 + [H]", "bond_dissociation_enthalpy_kcal_per_mol": 112.1}
{"substituent": "tert-butyl", "molecule": "CC(C)(C)c1ccccc1", "product": "CC(C)(C)c1c[c]ccc1 + [H]", "bond_dissociation_enthalpy_kcal_per_mol": 112.3}
{"substituent": "isopropyl", "molecule": "CC(C)c1ccccc1", "product": "CC(C)c1c[c]ccc1 + [H]", "bond_dissociation_enthalpy_kcal_per_mol": 112.3}
{"substituent": "methoxy", "molecule": "COc1ccccc1", "product": "COc1c[c]ccc1 + [H]", "bond_dissociation_enthalpy_kcal_per_mol": 112.4}
{"substituent": "amino", "molecule": "Nc1ccccc1", "product": "Nc1c[c]ccc1 + [H]", "bond_dissociation_enthalpy_kcal_per_mol": 112.4}
{"substituent": "cyclopropyl", "molecule": "c1ccc(C2CC2)cc1", "product": "[c]1cccc(C2CC2)c1 + [H]", "bond_dissociation_enthalpy_kcal_per_mol": 112.4}
{"substituent": "benzyl", "molecule": "c1ccc(Cc2ccccc2)cc1", "product": "[c]1cccc(Cc2ccccc2)c1 + [H]", "bond_dissociation_enthalpy_kcal_per_mol": 112.4}
{"substituent": "methyl", "molecule": "Cc1ccccc1", "product": "Cc1c[c]ccc1 + [H]", "bond_dissociation_enthalpy_kcal_per_mol": 112.4}
{"substituent": "ethyl", "molecule": "CCc1ccccc1", "product": "CCc1c[c]ccc1 + [H]", "bond_dissociation_enthalpy_kcal_per_mol": 112.4}
{"substituent": "aminomethyl", "molecule": "NCc1ccccc1", "product": "NCc1c[c]ccc1 + [H]", "bond_dissociation_enthalpy_kcal_per_mol": 112.5}
{"substituent": "hydroxymethyl", "molecule": "OCc1ccccc1", "product": "OCc1c[c]ccc1 + [H]", "bond_dissociation_enthalpy_kcal_per_mol": 112.5}
{"substituent": "vinyl", "molecule": "C=Cc1ccccc1", "product": "C=Cc1c[c]ccc1 + [H]", "bond_dissociation_enthalpy_kcal_per_mol": 112.5}
{"substituent": "acetamido", "molecule": "CC(=O)Nc1ccccc1", "product": "CC(=O)Nc1c[c]ccc1 + [H]", "bond_dissociation_enthalpy_kcal_per_mol": 112.6}
{"substituent": "mercapto", "molecule": "Sc1ccccc1", "product": "Sc1c[c]ccc1 + [H]", "bond_dissociation_enthalpy_kcal_per_mol": 112.6}
{"substituent": "H", "molecule": "c1ccccc1", "product": "[c]1ccccc1 + [H]", "bond_dissociation_enthalpy_kcal_per_mol": 112.6}
{"substituent": "phenyl", "molecule": "c1ccc(-c2ccccc2)cc1", "product": "[c]1cccc(-c2ccccc2)c1 + [H]", "bond_dissociation_enthalpy_kcal_per_mol": 112.6}
{"substituent": "hydroxy", "molecule": "Oc1ccccc1", "product": "Oc1c[c]ccc1 + [H]", "bond_dissociation_enthalpy_kcal_per_mol": 112.6}
{"substituent": "acetyl", "molecule": "CC(=O)c1ccccc1", "product": "CC(=O)c1c[c]ccc1 + [H]", "bond_dissociation_enthalpy_kcal_per_mol": 112.7}
{"substituent": "bromo", "molecule": "Brc1ccccc1", "product": "Brc1c[c]ccc1 + [H]", "bond_dissociation_enthalpy_kcal_per_mol": 112.8}
{"substituent": "carbamoyl", "molecule": "NC(=O)c1ccccc1", "product": "NC(=O)c1c[c]ccc1 + [H]", "bond_dissociation_enthalpy_kcal_per_mol": 112.9}
{"substituent": "chloro", "molecule": "Clc1ccccc1", "product": "Clc1c[c]ccc1 + [H]", "bond_dissociation_enthalpy_kcal_per_mol": 112.9}
{"substituent": "ethynyl", "molecule": "C#Cc1ccccc1", "product": "C#Cc1c[c]ccc1 + [H]", "bond_dissociation_enthalpy_kcal_per_mol": 112.9}
{"substituent": "formyl", "molecule": "O=Cc1ccccc1", "product": "O=Cc1c[c]ccc1 + [H]", "bond_dissociation_enthalpy_kcal_per_mol": 112.9}
{"substituent": "acetoxy", "molecule": "CC(=O)Oc1ccccc1", "product": "CC(=O)Oc1c[c]ccc1 + [H]", "bond_dissociation_enthalpy_kcal_per_mol": 112.9}
{"substituent": "methoxycarbonyl", "molecule": "COC(=O)c1ccccc1", "product": "COC(=O)c1c[c]ccc1 + [H]", "bond_dissociation_enthalpy_kcal_per_mol": 112.9}
{"substituent": "fluoro", "molecule": "Fc1ccccc1", "product": "Fc1c[c]ccc1 + [H]", "bond_dissociation_enthalpy_kcal_per_mol": 112.9}
{"substituent": "carboxy", "molecule": "O=C(O)c1ccccc1", "product": "O=C(O)c1c[c]ccc1 + [H]", "bond_dissociation_enthalpy_kcal_per_mol": 113.0}
{"substituent": "methylsulfonyl", "molecule": "CS(=O)(=O)c1ccccc1", "product": "CS(=O)(=O)c1c[c]ccc1 + [H]", "bond_dissociation_enthalpy_kcal_per_mol": 113.2}
{"substituent": "trifluoromethyl", "molecule": "FC(F)(F)c1ccccc1", "product": "FC(F)(F)c1c[c]ccc1 + [H]", "bond_dissociation_enthalpy_kcal_per_mol": 113.3}
{"substituent": "cyano", "molecule": "N#Cc1ccccc1", "product": "N#Cc1c[c]ccc1 + [H]", "bond_dissociation_enthalpy_kcal_per_mol": 113.4}
{"substituent": "nitro", "molecule": "O=[N+]([O-])c1ccccc1", "product": "O=[N+]([O-])c1c[c]ccc1 + [H]", "bond_dissociation_enthalpy_kcal_per_mol": 113.5}

**Proton affinity**

{"substituent": "bromo", "molecule": "O=C(NBr)Nc1ccc(Cl)cc1", "product": "[OH+]=C(NBr)Nc1ccc(Cl)cc1", "proton_affinity_kcal_per_mol": 209.4}
{"substituent": "fluoromethyl", "molecule": "O=C(NCF)Nc1ccc(Cl)cc1", "product": "[OH+]=C(NCF)Nc1ccc(Cl)cc1", "proton_affinity_kcal_per_mol": 210.0}
{"substituent": "H", "molecule": "NC(=O)Nc1ccc(Cl)cc1", "product": "NC(=[OH+])Nc1ccc(Cl)cc1", "proton_affinity_kcal_per_mol": 214.1}
{"substituent": "methoxymethyl", "molecule": "COCNC(=O)Nc1ccc(Cl)cc1", "product": "COCNC(=[OH+])Nc1ccc(Cl)cc1", "proton_affinity_kcal_per_mol": 219.3}
{"substituent": "cyclobutyl", "molecule": "O=C(Nc1ccc(Cl)cc1)NC1CCC1", "product": "[OH+]=C(Nc1ccc(Cl)cc1)NC1CCC1", "proton_affinity_kcal_per_mol": 220.1}
{"substituent": "dimethylamino", "molecule": "CN(C)NC(=O)Nc1ccc(Cl)cc1", "product": "CN(C)NC(=[OH+])Nc1ccc(Cl)cc1", "proton_affinity_kcal_per_mol": 221.0}